## Enthalpies of isomers of C11H16, calculated (isolated molecules, 298.15 K, ±0.2 kcal/mol)

isomer,ΔH relative to the lowest isomer listed (kcal/mol)
C=C(C)[C@@H]1C[C@H]1/C=C\C1CC1,1.8
C=C(C)[C@@H]1C[C@@H]1/C=C\C1CC1,0.9
C=C(C)[C@@H]1C[C@H]1/C=C/C1CC1,0.9
C=C(C)[C@@H]1C[C@@H]1/C=C/C1CC1,0.0